Calculated conformers (gas phase, atoms numbered as in the SMILES, hydrogens last, ±0.4 kJ/mol)

**CN(C)CCCCC[N+](=O)[O-]**

conformer  shape                                                                                       relative energy (kJ/mol)
1          C1-N2-C4-C5 173°; N2-C4-C5-C6 -49°; C4-C5-C6-C7 -56°; C5-C6-C7-C8 -178°; C6-C7-C8-N9 63°    0.0
2          C1-N2-C4-C5 66°; N2-C4-C5-C6 49°; C4-C5-C6-C7 53°; C5-C6-C7-C8 58°; C6-C7-C8-N9 58°         0.7
3          C1-N2-C4-C5 76°; N2-C4-C5-C6 83°; C4-C5-C6-C7 -57°; C5-C6-C7-C8 -58°; C6-C7-C8-N9 -55°      1.2
4          C1-N2-C4-C5 171°; N2-C4-C5-C6 -56°; C4-C5-C6-C7 -180°; C5-C6-C7-C8 -180°; C6-C7-C8-N9 179°  2.9
5          C1-N2-C4-C5 66°; N2-C4-C5-C6 50°; C4-C5-C6-C7 53°; C5-C6-C7-C8 60°; C6-C7-C8-N9 179°        3.4

**COC(=O)CCCCCCN**

conformer  shape                                                                                     relative energy (kJ/mol)
1          C1-O2-C3-O4 1°; O2-C3-C5-C6 -166°; C3-C5-C6-C7 70°; C5-C6-C7-C8 -180°; C6-C7-C8-C9 -176°  0.0
2          C1-O2-C3-O4 1°; O2-C3-C5-C6 84°; C3-C5-C6-C7 179°; C5-C6-C7-C8 -180°; C6-C7-C8-C9 -180°   1.6
3          C1-O2-C3-O4 0°; O2-C3-C5-C6 176°; C3-C5-C6-C7 -176°; C5-C6-C7-C8 -65°; C6-C7-C8-C9 -177°  1.7
4          C1-O2-C3-O4 0°; O2-C3-C5-C6 176°; C3-C5-C6-C7 -176°; C5-C6-C7-C8 -65°; C6-C7-C8-C9 -172°  2.2
5          C1-O2-C3-O4 0°; O2-C3-C5-C6 -180°; C3-C5-C6-C7 180°; C5-C6-C7-C8 -176°; C6-C7-C8-C9 -65°  2.6

**COC(=O)CCCCCF**

conformer  shape                                                                                     relative energy (kJ/mol)
1          C1-O2-C3-O4 -1°; O2-C3-C5-C6 166°; C3-C5-C6-C7 -71°; C5-C6-C7-C8 175°; C6-C7-C8-C9 62°    0.0
2          C1-O2-C3-O4 0°; O2-C3-C5-C6 -178°; C3-C5-C6-C7 -179°; C5-C6-C7-C8 177°; C6-C7-C8-C9 64°   1.2
3          C1-O2-C3-O4 0°; O2-C3-C5-C6 -179°; C3-C5-C6-C7 -180°; C5-C6-C7-C8 180°; C6-C7-C8-C9 180°  1.5
4          C1-O2-C3-O4 1°; O2-C3-C5-C6 56°; C3-C5-C6-C7 60°; C5-C6-C7-C8 180°; C6-C7-C8-C9 -179°     1.9
5          C1-O2-C3-O4 0°; O2-C3-C5-C6 175°; C3-C5-C6-C7 -176°; C5-C6-C7-C8 -66°; C6-C7-C8-C9 -177°  2.4

**COC(=O)CCCCCOC(C)=O**

conformer  shape                                                                                      relative energy (kJ/mol)
1          C1-O2-C3-O4 -1°; O2-C3-C5-C6 165°; C3-C5-C6-C7 -70°; C5-C6-C7-C8 -179°; C6-C7-C8-C9 177°   0.0
2          C1-O2-C3-O4 -2°; O2-C3-C5-C6 163°; C3-C5-C6-C7 -70°; C5-C6-C7-C8 174°; C6-C7-C8-C9 60°     1.0
3          C1-O2-C3-O4 1°; O2-C3-C5-C6 -167°; C3-C5-C6-C7 71°; C5-C6-C7-C8 -173°; C6-C7-C8-C9 -58°    1.1
4          C1-O2-C3-O4 0°; O2-C3-C5-C6 -176°; C3-C5-C6-C7 -179°; C5-C6-C7-C8 -180°; C6-C7-C8-C9 180°  2.3
5          C1-O2-C3-O4 0°; O2-C3-C5-C6 -178°; C3-C5-C6-C7 180°; C5-C6-C7-C8 176°; C6-C7-C8-C9 61°     2.7

**COCCCCCBr**

conformer  shape                                                                                        relative energy (kJ/mol)
1          C1-O2-C3-C4 179°; O2-C3-C4-C5 -77°; C3-C4-C5-C6 61°; C4-C5-C6-C7 55°; C5-C6-C7-Br8 60°       0.0
2          C1-O2-C3-C4 179°; O2-C3-C4-C5 57°; C3-C4-C5-C6 61°; C4-C5-C6-C7 176°; C5-C6-C7-Br8 -179°     0.9
3          C1-O2-C3-C4 -179°; O2-C3-C4-C5 -55°; C3-C4-C5-C6 -57°; C4-C5-C6-C7 -175°; C5-C6-C7-Br8 68°   1.1
4          C1-O2-C3-C4 -179°; O2-C3-C4-C5 64°; C3-C4-C5-C6 175°; C4-C5-C6-C7 66°; C5-C6-C7-Br8 177°     2.6
5          C1-O2-C3-C4 -180°; O2-C3-C4-C5 63°; C3-C4-C5-C6 -176°; C4-C5-C6-C7 -66°; C5-C6-C7-Br8 -176°  2.9

**COCCCCCC#N**

conformer  shape                                                                                         relative energy (kJ/mol)
1          C1-O2-C3-C4 -180°; O2-C3-C4-C5 -77°; C3-C4-C5-C6 60°; C4-C5-C6-C7 56°; C5-C6-C7-C8 55°        0.0
2          C1-O2-C3-C4 -179°; O2-C3-C4-C5 -61°; C3-C4-C5-C6 -179°; C4-C5-C6-C7 -179°; C5-C6-C7-C8 -179°  1.4
3          C1-O2-C3-C4 180°; O2-C3-C4-C5 -63°; C3-C4-C5-C6 176°; C4-C5-C6-C7 60°; C5-C6-C7-C8 55°        1.5
4          C1-O2-C3-C4 180°; O2-C3-C4-C5 -63°; C3-C4-C5-C6 -177°; C4-C5-C6-C7 179°; C5-C6-C7-C8 64°      2.4
5          C1-O2-C3-C4 -179°; O2-C3-C4-C5 77°; C3-C4-C5-C6 -58°; C4-C5-C6-C7 -58°; C5-C6-C7-C8 -175°     2.5